## Computed reaction enthalpies from bond strengths (gas phase, 298.15 K, bond dissociation enthalpies in kJ/mol, from a machine-learned potential, ±2 kJ/mol)

C1=CCC(c2ccncc2)CC1 + [H][H] (hydrogen) → c1ccncc1 (pyridine) + C1=CCCCC1 (cyclohexene); broken C-C in C1=CCC(c2ccncc2)CC1 427, H-H in [H][H] (hydrogen) 435; formed C-H in c1ccncc1 (pyridine) 468, C-H in C1=CCCCC1 (cyclohexene) 413; ΔH 862 - 881 = -19 kJ/mol

C1=CCCCC1 (cyclohexene) + Br (hydrogen bromide) → BrC1CC=CCC1 + [H][H] (hydrogen); broken C-H in C1=CCCCC1 (cyclohexene) 413, Br-H in Br (hydrogen bromide) 365; formed C-Br in BrC1CC=CCC1 300, H-H in [H][H] (hydrogen) 435; ΔH 778 - 735 = 43 kJ/mol